# Conformers, computed (gas phase, atoms numbered as in the SMILES, hydrogens last, from a machine-learned potential, ±0.1 kcal/mol)

## CS(=O)(=O)c1c[nH]c(Cc2ccccc2)n1

conformer: shape | energy above the lowest (kcal/mol)
1: C1-S2-C5-C6 -124°; N7-C8-C9-C10 -23°; C8-C9-C10-C11 -81° | 0.00
2: C1-S2-C5-C6 124°; N7-C8-C9-C10 -21°; C8-C9-C10-C11 -79° | 0.06
3: C1-S2-C5-C6 124°; N7-C8-C9-C10 32°; C8-C9-C10-C11 -113° | 0.06
4: C1-S2-C5-C6 -124°; N7-C8-C9-C10 -8°; C8-C9-C10-C11 -79° | 0.07
5: C1-S2-C5-C6 125°; N7-C8-C9-C10 38°; C8-C9-C10-C11 71° | 0.08

## CS(=O)(=O)c1c[nH]c(O)n1

1: C1-S2-C5-C6 121°; N7-C8-O9-H16 178° | 0.00
2: C1-S2-C5-C6 179°; N7-C8-O9-H16 180° | 2.90

## CS(=O)(=O)c1nc(-c2ccccc2)c[nH]1

1: C1-S2-C5-N6 -57°; N6-C7-C8-C9 168° | 0.00
2: C1-S2-C5-N6 56°; N6-C7-C8-C9 -179° | 0.03

## CS(=O)(=O)c1nc(C(=O)O)c[nH]1

1: C1-S2-C5-N6 -61°; N6-C7-C8-O9 179°; C7-C8-O10-H16 -1°; hydrogen bond O10-H···N6 2.14 Å | 0.00
2: C1-S2-C5-N6 -53°; N6-C7-C8-O9 -179°; C7-C8-O10-H16 -180° | 0.82
3: C1-S2-C5-N6 -50°; N6-C7-C8-O9 2°; C7-C8-O10-H16 -180° | 1.44
4: C1-S2-C5-N6 -1°; N6-C7-C8-O9 180°; C7-C8-O10-H16 180° | 2.14
5: C1-S2-C5-N6 -1°; N6-C7-C8-O9 1°; C7-C8-O10-H16 -180° | 2.57